**Conformers (calculated, gas phase, atoms numbered as in the SMILES, hydrogens last, machine-learned potential, ±0.1 kcal/mol)**

C=CC[C@H](Cl)CC1CC1:

conformer: shape | ΔE (kcal/mol)
1: C1-C2-C3-C4 -120°; C2-C3-C4-Cl5 -170°; C3-C4-C6-C7 -173°; C4-C6-C7-C8 151° | 0.00
2: C1-C2-C3-C4 -116°; C2-C3-C4-Cl5 -63°; C3-C4-C6-C7 -174°; C4-C6-C7-C8 150° | 0.08
3: C1-C2-C3-C4 120°; C2-C3-C4-Cl5 67°; C3-C4-C6-C7 -62°; C4-C6-C7-C8 -77° | 0.14
4: C1-C2-C3-C4 130°; C2-C3-C4-Cl5 63°; C3-C4-C6-C7 -67°; C4-C6-C7-C8 93° | 0.42
5: C1-C2-C3-C4 -116°; C2-C3-C4-Cl5 -64°; C3-C4-C6-C7 -68°; C4-C6-C7-C8 -147° | 0.45

C=CCC(Cl)CC=C:

1: C1-C2-C3-C4 -120°; C2-C3-C4-Cl5 -172°; C3-C4-C6-C7 58°; C4-C6-C7-C8 -119° | 0.00
2: C1-C2-C3-C4 -116°; C2-C3-C4-Cl5 -64°; C3-C4-C6-C7 -67°; C4-C6-C7-C8 119° | 0.21
3: C1-C2-C3-C4 123°; C2-C3-C4-Cl5 67°; C3-C4-C6-C7 -59°; C4-C6-C7-C8 -108° | 0.27
4: C1-C2-C3-C4 119°; C2-C3-C4-Cl5 66°; C3-C4-C6-C7 -173°; C4-C6-C7-C8 118° | 0.32
5: C1-C2-C3-C4 -116°; C2-C3-C4-Cl5 -63°; C3-C4-C6-C7 -174°; C4-C6-C7-C8 -123° | 0.67

C=CC[C@H](Cl)CC=O:

1: C1-C2-C3-C4 117°; C2-C3-C4-Cl5 67°; C3-C4-C6-C7 -67°; C4-C6-C7-O8 -6° | 0.00
2: C1-C2-C3-C4 -116°; C2-C3-C4-Cl5 -64°; C3-C4-C6-C7 -72°; C4-C6-C7-O8 -4° | 0.55
3: C1-C2-C3-C4 118°; C2-C3-C4-Cl5 -67°; C3-C4-C6-C7 -73°; C4-C6-C7-O8 -4° | 0.85
4: C1-C2-C3-C4 -118°; C2-C3-C4-Cl5 179°; C3-C4-C6-C7 -87°; C4-C6-C7-O8 -17° | 1.06
5: C1-C2-C3-C4 -117°; C2-C3-C4-Cl5 -171°; C3-C4-C6-C7 -177°; C4-C6-C7-O8 -145° | 1.32

C=CC[C@H](Cl)CCCl:

1: C1-C2-C3-C4 -120°; C2-C3-C4-Cl5 -172°; C3-C4-C6-C7 -177°; C4-C6-C7-Cl8 64° | 0.00
2: C1-C2-C3-C4 119°; C2-C3-C4-Cl5 66°; C3-C4-C6-C7 -173°; C4-C6-C7-Cl8 65° | 0.03
3: C1-C2-C3-C4 122°; C2-C3-C4-Cl5 -64°; C3-C4-C6-C7 -176°; C4-C6-C7-Cl8 64° | 0.45
4: C1-C2-C3-C4 9°; C2-C3-C4-Cl5 -167°; C3-C4-C6-C7 -173°; C4-C6-C7-Cl8 64° | 0.84
5: C1-C2-C3-C4 -114°; C2-C3-C4-Cl5 67°; C3-C4-C6-C7 -171°; C4-C6-C7-Cl8 65° | 0.97

C=CC[C@H](Cl)CCN:

1: C1-C2-C3-C4 -120°; C2-C3-C4-Cl5 -171°; C3-C4-C6-C7 -171°; C4-C6-C7-N8 62°; C6-C7-N8-H19 -169° | 0.00
2: C1-C2-C3-C4 -117°; C2-C3-C4-Cl5 -63°; C3-C4-C6-C7 -172°; C4-C6-C7-N8 62°; C6-C7-N8-H19 73° | 0.17
3: C1-C2-C3-C4 124°; C2-C3-C4-Cl5 -64°; C3-C4-C6-C7 178°; C4-C6-C7-N8 53°; C6-C7-N8-H19 -81° | 0.43
4: C1-C2-C3-C4 -117°; C2-C3-C4-Cl5 -63°; C3-C4-C6-C7 -175°; C4-C6-C7-N8 175°; C6-C7-N8-H19 67° | 0.98
5: C1-C2-C3-C4 -119°; C2-C3-C4-Cl5 -170°; C3-C4-C6-C7 -175°; C4-C6-C7-N8 176°; C6-C7-N8-H19 -68° | 1.00

C=CC[C@H](Cl)CCl:

1: C1-C2-C3-C4 114°; C2-C3-C4-Cl5 64°; C3-C4-C6-Cl7 -64° | 0.00
2: C1-C2-C3-C4 -115°; C2-C3-C4-Cl5 -66°; C3-C4-C6-Cl7 -67° | 0.50
3: C1-C2-C3-C4 -109°; C2-C3-C4-Cl5 70°; C3-C4-C6-Cl7 -60° | 0.93
4: C1-C2-C3-C4 -114°; C2-C3-C4-Cl5 -174°; C3-C4-C6-Cl7 57° | 1.23
5: C1-C2-C3-C4 -2°; C2-C3-C4-Cl5 -71°; C3-C4-C6-Cl7 -68° | 1.60